**Bond strengths of C=CCNC(=O)CS (calculated, gas phase, 298.15 K, machine-learned potential, ±0.02 eV)**

| bond | radicals formed | bond dissociation enthalpy (eV) |
| --- | --- | --- |
| C-C | [CH]=C (vinyl radical) + [CH2]NC(=O)CS | 4.055 |
| C-N | [CH2]C=C (allyl radical) + [NH]C(=O)CS | 3.584 |
| C-N | C=CC[NH] + O=[C]CS | 4.260 |
| C-C | C=CCN[C]=O + [CH2]S | 3.548 |
| C-S | [CH2]C(=O)NCC=C + [SH] (sulfanyl radical) | 3.111 |
| C-H | [CH]=CCNC(=O)CS + [H] (hydrogen atom) | 4.819 |
| C-H | C=[C]CNC(=O)CS + [H] (hydrogen atom) | 4.744 |
| C-H | C=C[CH]NC(=O)CS + [H] (hydrogen atom) | 3.432 |
| N-H | C=CC[N]C(=O)CS + [H] (hydrogen atom) | 4.726 |
| C-H | C=CCNC(=O)[CH]S + [H] (hydrogen atom) | 3.840 |
| S-H | C=CCNC(=O)C[S] + [H] (hydrogen atom) | 3.769 |